Computed electron affinities of radicals (isolated molecules, 298.15 K, ±0.4 kcal/mol)

radical	anion	electron affinity (kcal/mol)
C=COCC=C[O]	C=COCC=C[O-]	52.6